## Calculated bonds broken and formed (isolated molecules, 298.15 K, bond dissociation enthalpies in kJ/mol, machine-learned potential, ±2 kJ/mol)

O=NOCC=CCF + CCl → CC=CCF + O=NOCCl
Broken: C-C in O=NOCC=CCF 415.2, C-Cl in CCl 349.7
Formed: C-C in CC=CCF 428.6, C-Cl in O=NOCCl 340.4
ΔH = 764.9 - 769.0 = -4.1 kJ/mol

O=[N+]([O-])CC=CCCO + S → OCCS + C=CC[N+](=O)[O-]
Broken: C-C in O=[N+]([O-])CC=CCCO 433.8, S-H in S 380.5
Formed: C-S in OCCS 320.0, C-H in C=CC[N+](=O)[O-] 467.7
ΔH = 814.3 - 787.7 = 26.6 kJ/mol

OCCC=CCC1CC1 + C → CCO + CC=CCC1CC1
Broken: C-C in OCCC=CCC1CC1 306.7, C-H in C 438.0
Formed: C-C in CCO 363.9, C-H in CC=CCC1CC1 364.7
ΔH = 744.7 - 728.6 = 16.1 kJ/mol